Computed heats of reaction (gas phase, 298.15 K, machine-learned potential, ±0.03 eV)

reaction: reaction enthalpy (eV) | ΔG (eV)
- CC(=O)CC1C=CCCC1B(O)O + O (water) → CC(O)(O)CC1C=CCCC1B(O)O: -0.089 | 0.411